**Conformers (calculated, isolated molecules, atoms numbered as in the SMILES, hydrogens last, ±0.1 kcal/mol)**

**C[C@H]1Cc2oc(/C=N\O)nc2[C@H](Oc2ccoc2[N+](=O)[O-])N1**

conformer: shape | energy above the lowest (kcal/mol)
1: O5-C6-C7-N8 -178°; C7-N8-O9-H30 -1°; C11-C12-O13-C14 109°; C12-O13-C14-C15 -119°; O17-C18-N19-O20 178°; hydrogen bond O9-H···N10 1.81 Å; hydrogen bond N22-H···O20 2.27 Å | 0.00
2: O5-C6-C7-N8 -179°; C7-N8-O9-H30 1°; C11-C12-O13-C14 81°; C12-O13-C14-C15 0°; O17-C18-N19-O20 -180°; hydrogen bond O9-H···N10 1.81 Å | 1.39
3: O5-C6-C7-N8 -1°; C7-N8-O9-H30 -180°; C11-C12-O13-C14 86°; C12-O13-C14-C15 -18°; O17-C18-N19-O20 1° | 2.83
4: O5-C6-C7-N8 -180°; C7-N8-O9-H30 1°; C11-C12-O13-C14 169°; C12-O13-C14-C15 -81°; O17-C18-N19-O20 11°; hydrogen bond O9-H···N10 1.81 Å | 2.97

**C[C@H]1Cc2oc(/C=N\O)nc2[C@@H](Oc2ccoc2[N+](=O)[O-])N1**

1: O5-C6-C7-N8 1°; C7-N8-O9-H30 -180°; C11-C12-O13-C14 60°; C12-O13-C14-C15 -88°; O17-C18-N19-O20 -174° | 0.00
2: O5-C6-C7-N8 173°; C7-N8-O9-H30 180°; C11-C12-O13-C14 59°; C12-O13-C14-C15 -89°; O17-C18-N19-O20 6° | 0.85
3: O5-C6-C7-N8 -180°; C7-N8-O9-H30 -1°; C11-C12-O13-C14 -165°; C12-O13-C14-C15 -2°; O17-C18-N19-O20 -178°; hydrogen bond O9-H···N10 1.82 Å | 1.19
4: O5-C6-C7-N8 179°; C7-N8-O9-H30 -1°; C11-C12-O13-C14 -87°; C12-O13-C14-C15 13°; O17-C18-N19-O20 -1°; hydrogen bond O9-H···N10 1.81 Å | 1.28
5: O5-C6-C7-N8 -179°; C7-N8-O9-H30 0°; C11-C12-O13-C14 -70°; C12-O13-C14-C15 -59°; O17-C18-N19-O20 175°; hydrogen bond O9-H···N10 1.81 Å | 2.61

**C[P@](C/C=N/O)n1cnnn1**

1: C1-P2-C3-C4 78°; P2-C3-C4-N5 -5°; C4-N5-O6-H18 -179°; C1-P2-N7-C8 -129° | 0.00
2: C1-P2-C3-C4 -36°; P2-C3-C4-N5 106°; C4-N5-O6-H18 -179°; C1-P2-N7-C8 -132° | 0.42
3: C1-P2-C3-C4 -173°; P2-C3-C4-N5 7°; C4-N5-O6-H18 -179°; C1-P2-N7-C8 -137° | 0.44
4: C1-P2-C3-C4 78°; P2-C3-C4-N5 -104°; C4-N5-O6-H18 178°; C1-P2-N7-C8 -129° | 0.60
5: C1-P2-C3-C4 -165°; P2-C3-C4-N5 -106°; C4-N5-O6-H18 179°; C1-P2-N7-C8 -130° | 0.62